Reaction energies, computed (isolated molecules, 298.15 K, from a machine-learned potential, ±0.7 kcal/mol):

| reaction | heat of reaction (kcal/mol) | ΔG (kcal/mol) |
| --- | --- | --- |
| C=CC1CCCC(SC)CC1 + hydrogen chloride (Cl) → CSC1CCCC(C(C)Cl)CC1 | -17.1 | -6.0 |
| C=CC1CCCC1NC + methane (C) → ethylene (C=C) + CNC1CCCC1C | 4.9 | 3.6 |
| C=CC1CCCCC(CCCc2csc(Br)c2)CO1 + hydrogen chloride (Cl) → C=CC1CCCCC(CCCc2csc(Cl)c2)CO1 + hydrogen bromide (Br) | 4.7 | 3.3 |